Bonds broken and formed, calculated (isolated molecules, 298.15 K, bond dissociation enthalpies in kJ/mol, ±3 kJ/mol)

NCC(NC(=O)c1ccccc1)c1ccccc1 + Cl -> Clc1ccccc1 + NCC(NC=O)c1ccccc1; broken C-C in NCC(NC(=O)c1ccccc1)c1ccccc1 424.0, Cl-H in Cl 431.1; formed C-Cl in Clc1ccccc1 405.4, C-H in NCC(NC=O)c1ccccc1 397.7; ΔH 855.1 - 803.1 = 52.0 kJ/mol

NCC(O)NC(=O)c1ccccc1 + Cl -> NCl + CC(O)NC(=O)c1ccccc1; broken N-C in NCC(O)NC(=O)c1ccccc1 378.2, Cl-H in Cl 431.1; formed N-Cl in NCl 256.4, C-H in CC(O)NC(=O)c1ccccc1 433.0; ΔH 809.3 - 689.4 = 119.9 kJ/mol